Relaxed molecules, calculated positions (Å). Atoms in the order of the SMILES, hydrogens last

C=C[C@H](OC/C=C/c1ccc(N)cc1)[S@](C)=O:

Bonds of each atom but hydrogen, with their lengths:
C1: C2 1.332, H18 1.081, H19 1.081
C2: C1 1.332, C3 1.489, H20 1.082
C3: C2 1.489, O4 1.397, S15 1.859, H21 1.094
O4: C3 1.397, C5 1.435
C5: O4 1.435, C6 1.490, H22 1.095, H23 1.088
C6: C5 1.490, C7 1.339, H24 1.083
C7: C6 1.339, C8 1.463, H25 1.087
C8: C7 1.463, C9 1.397, C14 1.400
C9: C8 1.397, C10 1.387, H26 1.083
C10: C9 1.387, C11 1.395, H27 1.082
C11: C10 1.395, N12 1.393, C13 1.399
N12: C11 1.393, H28 1.006, H29 1.006
C13: C11 1.399, C14 1.382, H30 1.082
C14: C8 1.400, C13 1.382, H31 1.082
S15: C3 1.859, C16 1.795, O17 1.485
C16: S15 1.795, H32 1.087, H33 1.088, H34 1.087
O17: S15 1.485

C3 [C@H]: H21, O4, S15 anticlockwise seen from C2
C6=C7 E: C5 and C8 on opposite sides

atom x y z
C1 1.648 2.509 4.078
C2 1.479 2.561 2.758
C3 1.036 1.402 1.934
O4 0.912 0.222 2.672
C5 -0.304 -0.498 2.421
C6 -0.419 -0.961 1.009
C7 -1.397 -0.548 0.193
C8 -1.584 -0.909 -1.212
C9 -2.771 -0.555 -1.858
C10 -3.000 -0.877 -3.188
C11 -2.031 -1.563 -3.921
N12 -2.221 -1.836 -5.274
C13 -0.832 -1.909 -3.289
C14 -0.616 -1.587 -1.962
S15 2.229 1.095 0.542
C16 3.671 0.808 1.572
O17 2.428 2.399 -0.140
H18 1.458 1.599 4.629
H19 1.970 3.383 4.626
H20 1.675 3.466 2.198
H21 0.118 1.647 1.392
H22 -1.159 0.134 2.683
H23 -0.264 -1.335 3.115
H24 0.350 -1.639 0.660
H25 -2.148 0.123 0.602
H26 -3.534 -0.021 -1.305
H27 -3.928 -0.589 -3.664
H28 -1.687 -2.613 -5.625
H29 -3.184 -1.887 -5.561
H30 -0.063 -2.421 -3.852
H31 0.329 -1.854 -1.507
H32 3.920 1.729 2.093
H33 3.446 0.008 2.274
H34 4.477 0.518 0.903

C#C/C=C\[C@H](O)[Si](C)(C)C:

Bonds of each atom but hydrogen, with their lengths:
C1: C2 1.209, H11 1.063
C2: C1 1.209, C3 1.425
C3: C2 1.425, C4 1.344, H12 1.082
C4: C3 1.344, C5 1.487, H13 1.084
C5: C4 1.487, O6 1.436, Si7 1.906, H14 1.096
O6: C5 1.436, H15 0.960
Si7: C5 1.906, C8 1.864, C9 1.865, C10 1.864
C8: Si7 1.864, H16 1.092, H17 1.090, H18 1.090
C9: Si7 1.865, H19 1.091, H20 1.090, H21 1.091
C10: Si7 1.864, H22 1.089, H23 1.091, H24 1.090

C5 [C@H]: H14, O6, Si7 anticlockwise seen from C4
C3=C4 Z: C2 and C5 on the same side

atom x y z
C1 -0.430 -2.739 -2.548
C2 -0.221 -2.701 -1.358
C3 0.014 -2.674 0.047
C4 0.614 -1.651 0.680
C5 1.086 -0.395 0.038
O6 2.313 0.062 0.627
Si7 -0.168 1.023 0.259
C8 -1.772 0.513 -0.543
C9 -0.395 1.316 2.087
C10 0.543 2.534 -0.569
H11 -0.615 -2.772 -3.594
H12 -0.328 -3.530 0.613
H13 0.745 -1.713 1.754
H14 1.215 -0.562 -1.038
H15 2.979 -0.617 0.494
H16 -2.517 1.305 -0.446
H17 -2.177 -0.387 -0.080
H18 -1.637 0.307 -1.605
H19 -0.849 0.453 2.576
H20 0.567 1.510 2.562
H21 -1.041 2.177 2.265
H22 1.522 2.770 -0.154
H23 -0.107 3.399 -0.427
H24 0.659 2.375 -1.641